Computed forces (±0.014 nN), one bond to hydrogen stretched or pressed. Atoms in the order of the SMILES, hydrogens last

molecule,bond,relaxed length (pm),length (pm),"force on H, away from its neighbour (nN)",energy above the relaxed shape (zJ)
N#CC[C@@H](O)/C=C/C(=O)CCl,C4–H14,109.6,100.9,5.708,23